Computed reaction thermochemistry (isolated molecules, 298.15 K, from a machine-learned potential, ±0.8 kcal/mol):

| reaction | ΔH (kcal/mol) | ΔG (kcal/mol) |
| --- | --- | --- |
| CC(C)(C)C1CCCCC1C(N)=O + methane, C -> CC1CCCCC1C(C)(C)C + formamide, NC=O | 9.9 | 8.1 |
| CC(C)(C)C1CCCCC1C(N)=O + chlorine, ClCl -> CC(C)(C)C1CCC(Cl)CC1C(N)=O + hydrogen chloride, Cl | -32.8 | -32.0 |
| CC(C)(C)C1CCCCC1C(N)=O + methane, C -> ethane, CC + CC(C)C1CCCCC1C(N)=O | 1.2 | -1.0 |
| CC(C)(C)C1CCCCC1C(N)=O + water, O -> CC(C)(C)C1CCCCC1C(=O)O + ammonia, N | 0.7 | 1.1 |
| CC(C)(C)C1CCCCC1C(N)=O + chlorine, ClCl -> CC(C)(C)C1(Cl)CCCCC1C(N)=O + hydrogen chloride, Cl | -32.0 | -30.0 |
| CC(C)(C)C1CCCCC1C1CC1 + chlorine, ClCl -> CC(C)(C)C1CCCC(Cl)C1C1CC1 + hydrogen chloride, Cl | -31.3 | -30.6 |
| CC(C)(C)C1CCCCC1C1CC1 + hydrogen, [H][H] -> CC(C)C1CCCCC1C(C)(C)C | -34.7 | -26.5 |
| CC(C)(C)C1CCCCC1C1CC1 + hydrogen, [H][H] -> CCCC1CCCCC1C(C)(C)C | -35.8 | -27.6 |
| CC(C)(C)C1CCCCC1C1CC1 + methane, C -> ethane, CC + CC(C)C1CCCCC1C1CC1 | -0.6 | -2.4 |
| CC(C)(C)C1CCCCC1C1CC1 + chlorine, ClCl -> CC(C)(C)C1CCC(Cl)CC1C1CC1 + hydrogen chloride, Cl | -32.9 | -32.3 |
| CC(C)(C)C1CCCCC1C=O + methane, C -> isobutane, CC(C)C + CC1CCCCC1C=O | 0.0 | -2.9 |
| CC(C)(C)C1CCCCC1C=O + hydrogen, [H][H] -> CC(C)(C)C1CCCCC1CO | -14.4 | -5.4 |
| CC(C)(C)C1CCCCC1C=O + chlorine, ClCl -> CC(C)(CCl)C1CCCCC1C=O + hydrogen chloride, Cl | -29.5 | -28.7 |
| CC(C)(C)C1CCCCC1C=O + hydrogen peroxide, OO -> CC(C)(C)C1CCCCC1C(=O)O + water, O | -88.3 | -86.8 |
| CC(C)(C)C1CCCCC1C=O + hydroxylamine, NO -> CC(C)(C)C1CCCCC1C=NO + water, O | -13.1 | -11.6 |
| CC(C)(C)C1CCCCC1C=O + methylamine, CN -> CN=CC1CCCCC1C(C)(C)C + water, O | -5.0 | -3.6 |
| CC(C)(C)C1CCCCC1C=O + methane, C -> ethane, CC + CC(C)C1CCCCC1C=O | 2.0 | -0.1 |
| CC(C)(C)C1CCCCC1C=O + hydrogen cyanide, C#N -> CC(C)(C)C1CCCCC1C(O)C#N | -10.0 | 1.6 |
| CC(C)(C)C1CCCCC1CN + chlorine, ClCl -> CC(C)(C)C1CCCC(Cl)C1CN + hydrogen chloride, Cl | -32.2 | -31.4 |
| CC(C)(C)C1CCCCC1CN + methane, C -> CC1CCCCC1C(C)(C)C + methylamine, CN | 3.7 | 1.7 |
| CC(C)(C)C1CCCCC1CN + methane, C -> isobutane, CC(C)C + CC1CCCCC1CN | -1.7 | -4.4 |
| CC(C)(C)C1CCCCC1CN + chlorine, ClCl -> CC(C)(CCl)C1CCCCC1CN + hydrogen chloride, Cl | -29.0 | -28.4 |
| CC(C)(C)C1CCCCC1CO + methane, C -> CC1CCCCC1C(C)(C)C + methanol, CO | 5.0 | 3.1 |
| CC(C)(C)C1CCCCC1CO -> C=C1CCCCC1C(C)(C)C + water, O | 5.8 | -5.5 |
| CC(C)(C)C1CCCCC1CO + chlorine, ClCl -> CC(C)(C)C1C(Cl)CCCC1CO + hydrogen chloride, Cl | -30.8 | -29.6 |
| CC(C)(C)C1CCCCC1CO -> CC(C)(C)C1CCCCC1C=O + hydrogen, [H][H] | 14.4 | 5.4 |
| CC(C)(C)C1CCCCC1CO + methane, C -> isobutane, CC(C)C + CC1CCCCC1CO | -1.8 | -4.5 |
| CC(C)(C)C1CCCCC1CO + chlorine, ClCl -> CC(C)(C)C1CC(Cl)CCC1CO + hydrogen chloride, Cl | -31.6 | -30.9 |
| CC(C)(C)C1CCCCC1Cc1ccccc1 + methane, C -> CC1CCCCC1C(C)(C)C + toluene, Cc1ccccc1 | 3.4 | 0.0 |
| CC(C)(C)C1CCCCC1Cc1ccccc1 + chlorine, ClCl -> CC(C)(C)C1CCCCC1Cc1ccc(Cl)cc1 + hydrogen chloride, Cl | -29.6 | -28.9 |
| CC(C)(C)C1CCCCC1Cc1ccccc1 + chlorine, ClCl -> CC(C)(CCl)C1CCCCC1Cc1ccccc1 + hydrogen chloride, Cl | -28.9 | -28.1 |
| CC(C)(C)C1CCCCC1Cc1ccccc1 + nitric acid, O[N+](=O)[O-] -> CC(C)(C)C1CCCCC1Cc1cccc([N+](=O)[O-])c1 + water, O | -31.2 | -29.3 |
| CC(C)(C)C1CCCCC1Cc1ccccc1 + nitric acid, O[N+](=O)[O-] -> CC(C)(C)C1CCCCC1Cc1ccccc1[N+](=O)[O-] + water, O | -28.8 | -26.7 |
| CC(C)(C)C1CCCCC1Cc1ccccc1 + methane, C -> isobutane, CC(C)C + CC1CCCCC1Cc1ccccc1 | -1.3 | -4.4 |
| CC(C)(C)C1CCCCC1Cc1ccccc1 + chlorine, ClCl -> CC(C)(C)C1CCCCC1Cc1ccccc1Cl + hydrogen chloride, Cl | -28.8 | -28.1 |
| CC(C)(C)C1CCCCC1Cc1ccccc1 + chlorine, ClCl -> CC(C)(C)C1C(Cl)CCCC1Cc1ccccc1 + hydrogen chloride, Cl | -29.8 | -29.0 |
| CC(C)(C)C1CCCCC1O -> CC(C)(C)C1CCCCC1=O + hydrogen, [H][H] | 13.6 | 4.4 |
| CC(C)(C)C1CCCCC1O + chlorine, ClCl -> CC(C)(C)C1CCC(Cl)CC1O + hydrogen chloride, Cl | -32.4 | -31.9 |
| CC(C)(C)C1CCCCC1O -> CC(C)(C)C1C=CCCC1 + water, O | 8.7 | -3.4 |
| CC(C)(C)C1CCCCC1O + chlorine, ClCl -> CC(C)(CCl)C1CCCCC1O + hydrogen chloride, Cl | -29.3 | -28.7 |
| CC(C)(C)C1CCCCC1O + methane, C -> isobutane, CC(C)C + CC1CCCCC1O | 0.5 | -2.1 |
| CC(C)(C)C1CCCCC1O + methane, C -> ethane, CC + CC(C)C1CCCCC1O | 2.7 | 0.8 |
| CC(C)(C)C1CCCCC1O -> CC(C)(C)C1=CCCCC1 + water, O | 7.3 | -4.7 |
| CC(C)(C)C1CCCCC1S + chlorine, ClCl -> CC(C)(C)C1C(S)CCCC1Cl + hydrogen chloride, Cl | -28.8 | -27.8 |
| CC(C)(C)C1CCCCC1S + methane, C -> isobutane, CC(C)C + CC1CCCCC1S | -0.5 | -3.3 |
| CC(C)(C)C1CCCCC1S + methane, C -> ethane, CC + CC(C)C1CCCCC1S | 1.7 | -0.4 |
| CC(C)(C)C1CCCCC1S + chlorine, ClCl -> CC(C)(C)C1CC(Cl)CCC1S + hydrogen chloride, Cl | -32.7 | -32.1 |
| CC(C)(C)C1CCCCC1S(C)(=O)=O + chlorine, ClCl -> CC(C)(C)C1CCCCC1S(=O)(=O)CCl + hydrogen chloride, Cl | -23.8 | -22.9 |
| CC(C)(C)C1CCCCC1S(C)(=O)=O + methane, C -> ethane, CC + CC(C)C1CCCCC1S(C)(=O)=O | 0.4 | -1.3 |
| CC(C)(C)C1CCCCC1S(C)(=O)=O + chlorine, ClCl -> CC(C)(C)C1CCC(Cl)CC1S(C)(=O)=O + hydrogen chloride, Cl | -32.1 | -31.7 |
| CC(C)(C)C1CCCCC1[N+](=O)[O-] + 3 hydrogen, [H][H] -> CC(C)(C)C1CCCCC1N + 2 water, O | -100.7 | -97.4 |
| CC(C)(C)C1CCCCC1[N+](=O)[O-] + chlorine, ClCl -> CC(C)(C)C1C(Cl)CCCC1[N+](=O)[O-] + hydrogen chloride, Cl | -29.4 | -28.2 |
| CC(C)(C)C1CCCCC1[N+](=O)[O-] + methane, C -> isobutane, CC(C)C + CC1CCCCC1[N+](=O)[O-] | -0.2 | -3.0 |
| CC(C)(C)C1CCCCC1[N+](=O)[O-] + chlorine, ClCl -> CC(C)(CCl)C1CCCCC1[N+](=O)[O-] + hydrogen chloride, Cl | -29.1 | -28.3 |
| CC(C)C1CCCCC1Br -> CC(C)C1C=CCCC1 + hydrogen bromide, Br | 18.3 | 6.9 |
| CC(C)C1CCCCC1Br + hydrogen chloride, Cl -> CC(C)C1CCCCC1Cl + hydrogen bromide, Br | 2.0 | 2.0 |
| CC(C)C1CCCCC1Br + chlorine, ClCl -> CC(C)C1(Cl)CCCCC1Br + hydrogen chloride, Cl | -30.7 | -29.3 |
| CC(C)C1CCCCC1Br + ammonia, N -> CC(C)C1CCCCC1N + hydrogen bromide, Br | 6.5 | 7.0 |
| CC(C)C1CCCCC1Br -> CC(C)C1=CCCCC1 + hydrogen bromide, Br | 16.5 | 4.9 |
| CC(C)C1CCCCC1Br + methane, C -> CC1CCCCC1Br + propane, CCC | 2.8 | 0.6 |
| CC(C)C1CCCCC1Br + chlorine, ClCl -> CC(C)C1CCC(Cl)CC1Br + hydrogen chloride, Cl | -31.8 | -31.3 |
| CC(C)C1CCCCC1C(C)(C)C + methane, C -> ethane, CC + CCC1CCCCC1C(C)(C)C | 1.5 | 0.2 |
| CC(C)C1CCCCC1C(C)(C)C + methane, C -> isobutane, CC(C)C + CC(C)C1CCCCC1C | -3.3 | -6.2 |
| CC(C)C1CCCCC1C(C)(C)C + chlorine, ClCl -> CC(C)C1CCC(Cl)CC1C(C)(C)C + hydrogen chloride, Cl | -33.0 | -32.5 |